# Calculated electron affinities of radicals (gas phase, 298.15 K, ±2 kJ/mol)

| radical | anion | electron affinity (kJ/mol) |
| --- | --- | --- |
| CSc1ccc(C[NH])cn1 | CSc1ccc(C[NH-])cn1 | 118.2 |
| CSc1ccc([NH])cn1 | CSc1ccc([NH-])cn1 | 175.4 |